**Calculated bonds broken and formed (gas phase, 298.15 K, bond dissociation enthalpies in kJ/mol, from a machine-learned potential, ±2 kJ/mol)**

CSC1CCC(C(=O)O)C(NC(C)=O)C1 + F -> CC(=O)NF + CSC1CCC(C(=O)O)CC1; broken N-C in CSC1CCC(C(=O)O)C(NC(C)=O)C1 408, F-H in F 570; formed N-F in CC(=O)NF 301, C-H in CSC1CCC(C(=O)O)CC1 417; ΔH 978 - 718 = 260 kJ/mol

CSC1CCC(C(F)(F)F)C(C(C)C)C1 + C -> CC + CCC1CC(SC)CCC1C(F)(F)F; broken C-C in CSC1CCC(C(F)(F)F)C(C(C)C)C1 364, C-H in C 438; formed C-C in CC 377, C-H in CCC1CC(SC)CCC1C(F)(F)F 412; ΔH 802 - 789 = 13 kJ/mol

CSC1CCC(CN)CC1C + CCl -> C + CSC1CC(Cl)C(CN)CC1C; broken H-C in CSC1CCC(CN)CC1C 415, C-Cl in CCl 350; formed H-C in C 438, C-Cl in CSC1CC(Cl)C(CN)CC1C 352; ΔH 765 - 790 = -25 kJ/mol

CSC1CCC(N)C(C=O)C1 + Cl -> CSC1CC(Cl)C(N)C(C=O)C1 + [H][H]; broken C-H in CSC1CCC(N)C(C=O)C1 418, Cl-H in Cl 431; formed C-Cl in CSC1CC(Cl)C(N)C(C=O)C1 356, H-H in [H][H] 435; ΔH 849 - 791 = 58 kJ/mol